Computed tautomers (isolated molecules, 298.15 K, machine-learned potential, ±0.02 eV):

tautomer A	tautomer B	ΔH (A to B) (eV)	ΔG (A to B) (eV)
C=Cc1cc(O)cc(C=O)c1	C=CC1=CC(C=O)=CC(=O)C1	0.694	0.677
C=Cc1cc(O)cc(S)c1	C=CC1=CC(=S)CC(O)=C1	0.852	0.865
C=Cc1cc(O)cc(S)c1	C=CC1=CC(=S)C=C(O)C1	0.625	0.664
C=Cc1cc(O)cc(S)c1	C=CC1=CC(=S)CC(=O)C1	0.638	0.655
C=Cc1cc(O)cc(S)c1	C=CC1=CC(S)=CC(=O)C1	0.545	0.549